## Conformers (calculated, isolated molecules, atoms numbered as in the SMILES, hydrogens last, ±0.004 eV)

### O=CCC(=S)OCc1ccncc1

conformer	shape	relative energy (eV)
1	O1-C2-C3-C4 2°; C2-C3-C4-S5 108°; C3-C4-O6-C7 -179°; C4-O6-C7-C8 -78°; O6-C7-C8-C9 -21°	0.000
2	O1-C2-C3-C4 -3°; C2-C3-C4-S5 -109°; C3-C4-O6-C7 -173°; C4-O6-C7-C8 164°; O6-C7-C8-C9 135°	0.005
3	O1-C2-C3-C4 2°; C2-C3-C4-S5 107°; C3-C4-O6-C7 173°; C4-O6-C7-C8 -165°; O6-C7-C8-C9 -127°	0.007
4	O1-C2-C3-C4 -121°; C2-C3-C4-S5 -76°; C3-C4-O6-C7 -173°; C4-O6-C7-C8 77°; O6-C7-C8-C9 -146°	0.011
5	O1-C2-C3-C4 -126°; C2-C3-C4-S5 -75°; C3-C4-O6-C7 -177°; C4-O6-C7-C8 178°; O6-C7-C8-C9 -35°	0.027

### CC(C)[C@H]1CNC[C@H]2[C@H]1C[C@](F)(NN)[C@@H]2C(=O)Nc1ccccc1

conformer	shape	relative energy (eV)
1	C1-C2-C4-C5 80°; C10-C11-N13-N14 57°; C11-N13-N14-H43 -158°; C11-C15-C16-O17 -115°; C15-C16-N18-C19 179°; C2 on C4 axial; C15 on C8 equatorial; C10 on C9 equatorial	0.000
2	C1-C2-C4-C5 -83°; C10-C11-N13-N14 63°; C11-N13-N14-H43 32°; C11-C15-C16-O17 -119°; C15-C16-N18-C19 -179°; C2 on C4 axial; C15 on C8 equatorial; C10 on C9 equatorial	0.065
3	C1-C2-C4-C5 80°; C10-C11-N13-N14 54°; C11-N13-N14-H43 78°; C11-C15-C16-O17 153°; C15-C16-N18-C19 -173°; C2 on C4 axial; C15 on C8 equatorial; C10 on C9 equatorial	0.067
4	C1-C2-C4-C5 152°; C10-C11-N13-N14 -59°; C11-N13-N14-H43 -147°; C11-C15-C16-O17 -132°; C15-C16-N18-C19 -175°; C2 on C4 axial; C15 on C8 equatorial; C10 on C9 equatorial	0.078
5	C1-C2-C4-C5 63°; C10-C11-N13-N14 170°; C11-N13-N14-H43 -32°; C11-C15-C16-O17 166°; C15-C16-N18-C19 -177°	0.101

### CC(C)[C@H]1CNC[C@H]2[C@@H]1C[C@](F)(NN)[C@@H]2C(=O)Nc1ccccc1

conformer	shape	relative energy (eV)
1	C1-C2-C4-C5 -71°; C10-C11-N13-N14 61°; C11-N13-N14-H43 -156°; C11-C15-C16-O17 -128°; C15-C16-N18-C19 -180°	0.000
2	C1-C2-C4-C5 77°; C10-C11-N13-N14 177°; C11-N13-N14-H43 168°; C11-C15-C16-O17 -90°; C15-C16-N18-C19 -171°	0.010
3	C1-C2-C4-C5 -81°; C10-C11-N13-N14 177°; C11-N13-N14-H43 -33°; C11-C15-C16-O17 -110°; C15-C16-N18-C19 -171°	0.049
4	C1-C2-C4-C5 55°; C10-C11-N13-N14 66°; C11-N13-N14-H43 84°; C11-C15-C16-O17 -44°; C15-C16-N18-C19 178°; hydrogen bond N13-H···O17 2.07 Å	0.056

### CC(C)[C@H]1CNC[C@H]2[C@@H]1C[C@@](F)(NN)[C@H]2C(=O)Nc1ccccc1

conformer	shape	relative energy (eV)
1	C1-C2-C4-C5 41°; C10-C11-N13-N14 -58°; C11-N13-N14-H43 161°; C11-C15-C16-O17 -18°; C15-C16-N18-C19 178°; C2 on C4 axial; C15 on C8 equatorial; C10 on C9 axial; hydrogen bond N13-H···O17 2.02 Å	0.000
2	C1-C2-C4-C5 -71°; C10-C11-N13-N14 -58°; C11-N13-N14-H43 161°; C11-C15-C16-O17 -17°; C15-C16-N18-C19 179°; C2 on C4 axial; C15 on C8 equatorial; C10 on C9 axial; hydrogen bond N13-H···O17 2.02 Å	0.066
3	C1-C2-C4-C5 42°; C10-C11-N13-N14 -52°; C11-N13-N14-H43 163°; C11-C15-C16-O17 -158°; C15-C16-N18-C19 175°; C2 on C4 axial; C15 on C8 equatorial; C10 on C9 axial	0.094
4	C1-C2-C4-C5 170°; C10-C11-N13-N14 -161°; C11-N13-N14-H43 33°; C11-C15-C16-O17 -159°; C15-C16-N18-C19 177°	0.177
5	C1-C2-C4-C5 77°; C10-C11-N13-N14 -70°; C11-N13-N14-H43 85°; C11-C15-C16-O17 31°; C15-C16-N18-C19 -177°; hydrogen bond N13-H···O17 2.03 Å	0.185

### COCOCOCC(=O)O

conformer	shape	relative energy (eV)
1	C1-O2-C3-O4 -67°; O2-C3-O4-C5 -72°; C3-O4-C5-O6 -73°; O4-C5-O6-C7 -68°; C5-O6-C7-C8 -77°	0.000
2	C1-O2-C3-O4 -66°; O2-C3-O4-C5 -58°; C3-O4-C5-O6 -58°; O4-C5-O6-C7 113°; C5-O6-C7-C8 75°	0.078
3	C1-O2-C3-O4 -175°; O2-C3-O4-C5 75°; C3-O4-C5-O6 77°; O4-C5-O6-C7 62°; C5-O6-C7-C8 -92°	0.102
4	C1-O2-C3-O4 -68°; O2-C3-O4-C5 -66°; C3-O4-C5-O6 -168°; O4-C5-O6-C7 73°; C5-O6-C7-C8 -102°; hydrogen bond O10-H···O4 1.85 Å	0.105
5	C1-O2-C3-O4 -66°; O2-C3-O4-C5 -165°; C3-O4-C5-O6 75°; O4-C5-O6-C7 64°; C5-O6-C7-C8 -78°	0.126

### COc1ccc(CC(=O)/N=C\C(C)=O)cc1

conformer	shape	relative energy (eV)
1	C1-O2-C3-C4 -1°; C5-C6-C7-C8 -87°; C6-C7-C8-O9 -170°; C7-C8-N10-C11 -100°; N10-C11-C12-C13 -169°	0.000
2	C1-O2-C3-C4 2°; C5-C6-C7-C8 95°; C6-C7-C8-O9 -168°; C7-C8-N10-C11 -100°; N10-C11-C12-C13 -169°	0.000
3	C1-O2-C3-C4 -3°; C5-C6-C7-C8 99°; C6-C7-C8-O9 -16°; C7-C8-N10-C11 -104°; N10-C11-C12-C13 -159°	0.042